## Deprotonation enthalpy by substituent, computed (gas phase, 298.15 K, machine-learned potential, ±0.5 kcal/mol)

| substituent | molecule | product | deprotonation enthalpy (kcal/mol) |
| --- | --- | --- | --- |
| nitro | O=[N+]([O-])c1cc2cccc(S)c2[nH]1 | O=[N+]([O-])c1cc2cccc(S)c2[n-]1 | 326.2 |
| methylsulfonyl | CS(=O)(=O)c1cc2cccc(S)c2[nH]1 | CS(=O)(=O)c1cc2cccc(S)c2[n-]1 | 327.4 |
| trifluoromethyl | FC(F)(F)c1cc2cccc(S)c2[nH]1 | FC(F)(F)c1cc2cccc(S)c2[n-]1 | 330.8 |
| acetoxy | CC(=O)Oc1cc2cccc(S)c2[nH]1 | CC(=O)Oc1cc2cccc(S)c2[n-]1 | 336.0 |
| hydroxymethyl | OCc1cc2cccc(S)c2[nH]1 | OCc1cc2cccc(S)c2[n-]1 | 336.8 |
| acetamido | CC(=O)Nc1cc2cccc(S)c2[nH]1 | CC(=O)Nc1cc2cccc(S)c2[n-]1 | 338.5 |
| methylthio | CSc1cc2cccc(S)c2[nH]1 | CSc1cc2cccc(S)c2[n-]1 | 338.5 |
| acetyl | CC(=O)c1cc2cccc(S)c2[nH]1 | CC(=O)c1cc2cccc(S)c2[n-]1 | 338.8 |
| dimethylamino | CN(C)c1cc2cccc(S)c2[nH]1 | CN(C)c1cc2cccc(S)c2[n-]1 | 340.4 |
| amino | Nc1cc2cccc(S)c2[nH]1 | Nc1cc2cccc(S)c2[n-]1 | 340.7 |
| aminomethyl | NCc1cc2cccc(S)c2[nH]1 | NCc1cc2cccc(S)c2[n-]1 | 340.8 |
| cyclopropyl | Sc1cccc2cc(C3CC3)[nH]c12 | Sc1cccc2cc(C3CC3)[n-]c12 | 344.4 |